Calculated vibrations (gas phase, harmonic):

**CP(C)[C@@H]1[C@H]2[C@H](Cc3ccccc3)[C@H]21, C13H17P**

Vibrational wavenumbers, cm⁻¹: 30, 42, 45, 78, 117, 135, 192, 192, 206, 227, 258, 289, 339, 344, 385, 413, 460, 502, 600, 629, 636, 691, 714, 728, 759, 798, 805, 813, 830, 861, 877, 879, 892, 929, 940, 947, 968, 988, 1005, 1018, 1038, 1052, 1052, 1075, 1106, 1107, 1149, 1154, 1172, 1198, 1217, 1232, 1238, 1295, 1315, 1328, 1334, 1335, 1353, 1363, 1433, 1466, 1468, 1477, 1481, 1488, 1494, 1534, 1633, 1654, 3018, 3024, 3026, 3039, 3065, 3083, 3112, 3112, 3128, 3128, 3168, 3168, 3185, 3194, 3207, 3247, 3255
Zero-point energy: 7.127 eV
Entropy at 298.15 K (vibrations below 60 cm^-1 counted as 60): 504.2 J/(mol K)
Rotational constants (GHz): 1.193, 0.293, 0.280

**CP(C)[C@H]1[C@H]2[C@@H](Cl)[C@H]21, C6H10ClP**

Vibrational wavenumbers, cm⁻¹: 20, 112, 124, 197, 201, 211, 258, 293, 316, 449, 477, 668, 688, 708, 723, 764, 803, 823, 873, 881, 947, 949, 964, 973, 1031, 1107, 1196, 1205, 1210, 1313, 1318, 1330, 1348, 1409, 1466, 1468, 1476, 1481, 3017, 3019, 3042, 3107, 3107, 3126, 3127, 3179, 3234, 3245
Zero-point energy: 3.905 eV
Entropy at 298.15 K (vibrations below 60 cm^-1 counted as 60): 403.9 J/(mol K)
Rotational constants (GHz): 2.292, 0.941, 0.855

**CP(C)[C@@H]1[C@H]2[C@H](c3ccc(C#N)cc3)[C@H]21, C13H14NP**

Vibrational wavenumbers, cm⁻¹: 31, 40, 53, 81, 135, 136, 166, 174, 193, 200, 242, 274, 280, 306, 368, 405, 410, 493, 504, 552, 564, 642, 659, 689, 716, 730, 739, 800, 824, 836, 855, 858, 873, 874, 904, 926, 953, 969, 977, 992, 1039, 1048, 1074, 1076, 1131, 1132, 1142, 1197, 1210, 1224, 1235, 1297, 1311, 1317, 1332, 1336, 1342, 1402, 1456, 1466, 1468, 1478, 1481, 1551, 1612, 1662, 2279, 3026, 3028, 3031, 3087, 3115, 3115, 3129, 3130, 3185, 3187, 3209, 3210, 3240, 3251
Zero-point energy: 6.302 eV
Entropy at 298.15 K (vibrations below 60 cm^-1 counted as 60): 515.8 J/(mol K)
Rotational constants (GHz): 2.252, 0.177, 0.173

**CP(C)[C@H]1[C@H]2[C@H](c3ccc([N+](=O)[O-])cc3)[C@H]21, C12H14NO2P**

Vibrational wavenumbers, cm⁻¹: 30, 38, 58, 60, 62, 139, 147, 176, 196, 198, 204, 246, 273, 335, 343, 392, 405, 420, 497, 519, 531, 630, 651, 674, 695, 703, 730, 742, 757, 799, 827, 851, 853, 866, 875, 883, 903, 904, 949, 966, 983, 988, 997, 1034, 1077, 1085, 1123, 1134, 1136, 1169, 1196, 1200, 1249, 1276, 1315, 1325, 1329, 1346, 1381, 1386, 1398, 1463, 1466, 1469, 1477, 1481, 1538, 1584, 1652, 1655, 3022, 3024, 3077, 3110, 3111, 3116, 3128, 3128, 3190, 3191, 3234, 3234, 3243, 3255
Zero-point energy: 6.416 eV
Entropy at 298.15 K (vibrations below 60 cm^-1 counted as 60): 534.8 J/(mol K)
Rotational constants (GHz): 1.906, 0.158, 0.153

**CP(C)[C@@H]1[C@H]2[C@H](c3ccncc3)[C@H]21, C11H14NP**

Vibrational wavenumbers, cm⁻¹: 37, 42, 64, 118, 142, 173, 190, 197, 239, 267, 283, 312, 373, 387, 422, 555, 594, 647, 677, 694, 729, 755, 775, 813, 829, 857, 869, 874, 885, 903, 927, 957, 968, 981, 1004, 1008, 1049, 1074, 1074, 1090, 1112, 1132, 1142, 1211, 1229, 1244, 1272, 1296, 1316, 1331, 1340, 1353, 1412, 1454, 1466, 1468, 1477, 1480, 1535, 1610, 1651, 3026, 3029, 3029, 3088, 3115, 3115, 3130, 3130, 3171, 3172, 3192, 3194, 3245, 3256
Zero-point energy: 6.029 eV
Entropy at 298.15 K (vibrations below 60 cm^-1 counted as 60): 477.4 J/(mol K)
Rotational constants (GHz): 2.532, 0.266, 0.262

**CP(C)[C@@H]1[C@@H]2[C@H](P(C)C)[C@H]12, C8H16P2**

Vibrational wavenumbers, cm⁻¹: 35, 74, 89, 105, 155, 188, 192, 202, 203, 215, 228, 256, 273, 312, 323, 446, 464, 655, 661, 688, 689, 719, 726, 736, 811, 823, 834, 866, 884, 885, 912, 916, 944, 953, 961, 967, 1014, 1096, 1170, 1188, 1196, 1296, 1309, 1309, 1322, 1323, 1327, 1413, 1464, 1465, 1467, 1467, 1476, 1476, 1481, 1481, 3019, 3019, 3024, 3024, 3071, 3073, 3107, 3107, 3111, 3111, 3124, 3124, 3129, 3130, 3238, 3250
Zero-point energy: 5.938 eV
Entropy at 298.15 K (vibrations below 60 cm^-1 counted as 60): 474.3 J/(mol K)
Rotational constants (GHz): 1.598, 0.638, 0.591